Computed proton affinities (gas phase, 298.15 K, from a machine-learned potential, ±2 kJ/mol)

**N#CCC=CC[N+](=O)[O-]**

ion formed: atom, proton affinity (kJ/mol)
[NH+]#CCC=CC[N+](=O)[O-]: N, 775

**NC(=O)CC=CCBr**

NC(=[OH+])CC=CCBr: O, 894

**NC(=O)CC=CCCO**

NC(=[OH+])CC=CCCO: O, 945